Enthalpies of isomers, computed (gas phase, 298.15 K):

C9H10O3 (±0.9 kJ/mol)

| isomer | enthalpy above the lowest of these (kJ/mol) |
| --- | --- |
| C#C[C@@H](C=C)OC(=O)C[C@@H]1CO1 | 0.0 |
| C#C[C@@H](C=C)OC(=O)C[C@H]1CO1 | 0.3 |

C8H13ClN4O (±1 kJ/mol)

| isomer | enthalpy above the lowest of these (kJ/mol) |
| --- | --- |
| Cl[C@@H]1CNC[C@@H](OCc2nc[nH]n2)C1 | 0.0 |
| Cl[C@@H]1CNC[C@H](OCc2nc[nH]n2)C1 | 8.3 |

C15H24N3O3P (±1.3 kJ/mol)

| isomer | enthalpy above the lowest of these (kJ/mol) |
| --- | --- |
| CC(=O)[C@@H]1CCCC[C@H]([P@@](C)C/N=C/n2cncc2CO)O1 | 0.0 |
| CC(=O)[C@@H]1CCCC[C@@H]([P@](C)C/N=C/n2cncc2CO)O1 | 3.8 |
| CC(=O)[C@@H]1CCCC[C@@H]([P@@](C)C/N=C/n2cncc2CO)O1 | 20.3 |
| CC(=O)[C@@H]1CCCC[C@H]([P@@](C)C/N=C\n2cncc2CO)O1 | 22.9 |

C14H19N3O5S (±4 kJ/mol)

| isomer | enthalpy above the lowest of these (kJ/mol) |
| --- | --- |
| CC(=O)OCc1ncc(C(=O)O[C@@]2(N(C)C)NCC[C@@H]3O[C@@H]32)s1 | 0.0 |
| COC(=O)[C@@]12CCNC[C@@H]1O[C@@H](S(=O)(=O)c1cnccn1)CC2 | 10.0 |
| C#C[C@@](COC(C)=O)(C(N)=O)[C@H]1C[C@@]1(CC(=O)N1C[C@@H]1S)NO | 302.0 |
| COCOc1nccc2c1[C@@H]([N+](=O)[O-])S[C@@H]1CCCC[C@@]21NO | 316.0 |